Effects of one substituent, calculated (gas phase, 298.15 K, ±0.03 eV)

Bond dissociation enthalpy:

substituent: molecule, product, bond dissociation enthalpy (eV)
hydroxy: CC(=O)C(=O)CO, [CH2]C(=O)C(=O)CO + [H], 4.121
phenoxy: CC(=O)C(=O)COc1ccccc1, [CH2]C(=O)C(=O)COc1ccccc1 + [H], 4.123
dimethylphosphino: CC(=O)C(=O)CP(C)C, [CH2]C(=O)C(=O)CP(C)C + [H], 4.124
fluoromethyl: CC(=O)C(=O)CCF, [CH2]C(=O)C(=O)CCF + [H], 4.124
hydroxymethyl: CC(=O)C(=O)CCO, [CH2]C(=O)C(=O)CCO + [H], 4.124
4-cyanophenyl: CC(=O)C(=O)Cc1ccc(C#N)cc1, [CH2]C(=O)C(=O)Cc1ccc(C#N)cc1 + [H], 4.124
propargyl: C#CCCC(=O)C(C)=O, C#CCCC(=O)C([CH2])=O + [H], 4.124
cyclobutyl: CC(=O)C(=O)CC1CCC1, [CH2]C(=O)C(=O)CC1CCC1 + [H], 4.124
difluoromethyl: CC(=O)C(=O)CC(F)F, [CH2]C(=O)C(=O)CC(F)F + [H], 4.125
H: CC(=O)C(C)=O, [CH2]C(=O)C(C)=O + [H], 4.125
isopropyl: CC(=O)C(=O)CC(C)C, [CH2]C(=O)C(=O)CC(C)C + [H], 4.125
chloro: CC(=O)C(=O)CCl, [CH2]C(=O)C(=O)CCl + [H], 4.125
silyl: CC(=O)C(=O)C[SiH3], [CH2]C(=O)C(=O)C[SiH3] + [H], 4.125
4-nitrophenyl: CC(=O)C(=O)Cc1ccc([N+](=O)[O-])cc1, [CH2]C(=O)C(=O)Cc1ccc([N+](=O)[O-])cc1 + [H], 4.125
ethynyl: C#CCC(=O)C(C)=O, C#CCC(=O)C([CH2])=O + [H], 4.125
ethyl: CCCC(=O)C(C)=O, [CH2]C(=O)C(=O)CCC + [H], 4.126
aminomethyl: CC(=O)C(=O)CCN, [CH2]C(=O)C(=O)CCN + [H], 4.126
trifluoromethyl: CC(=O)C(=O)CC(F)(F)F, [CH2]C(=O)C(=O)CC(F)(F)F + [H], 4.126
4-(trifluoromethyl)phenyl: CC(=O)C(=O)Cc1ccc(C(F)(F)F)cc1, [CH2]C(=O)C(=O)Cc1ccc(C(F)(F)F)cc1 + [H], 4.126
4-pyridyl: CC(=O)C(=O)Cc1ccncc1, [CH2]C(=O)C(=O)Cc1ccncc1 + [H], 4.127
2-furyl: CC(=O)C(=O)Cc1ccco1, [CH2]C(=O)C(=O)Cc1ccco1 + [H], 4.127
mercapto: CC(=O)C(=O)CS, [CH2]C(=O)C(=O)CS + [H], 4.127
4-chlorophenyl: CC(=O)C(=O)Cc1ccc(Cl)cc1, [CH2]C(=O)C(=O)Cc1ccc(Cl)cc1 + [H], 4.127
acetoxy: CC(=O)OCC(=O)C(C)=O, [CH2]C(=O)C(=O)COC(C)=O + [H], 4.127
cyclopropyl: CC(=O)C(=O)CC1CC1, [CH2]C(=O)C(=O)CC1CC1 + [H], 4.127
4-methylphenyl: CC(=O)C(=O)Cc1ccc(C)cc1, [CH2]C(=O)C(=O)Cc1ccc(C)cc1 + [H], 4.128
carboxymethyl: CC(=O)C(=O)CCC(=O)O, [CH2]C(=O)C(=O)CCC(=O)O + [H], 4.128
2-thienyl: CC(=O)C(=O)Cc1cccs1, [CH2]C(=O)C(=O)Cc1cccs1 + [H], 4.129
phenyl: CC(=O)C(=O)Cc1ccccc1, [CH2]C(=O)C(=O)Cc1ccccc1 + [H], 4.129
isopropenyl: C=C(C)CC(=O)C(C)=O, [CH2]C(=O)C(=O)CC(=C)C + [H], 4.129
benzyl: CC(=O)C(=O)CCc1ccccc1, [CH2]C(=O)C(=O)CCc1ccccc1 + [H], 4.130
4-aminophenyl: CC(=O)C(=O)Cc1ccc(N)cc1, [CH2]C(=O)C(=O)Cc1ccc(N)cc1 + [H], 4.130
bromo: CC(=O)C(=O)CBr, [CH2]C(=O)C(=O)CBr + [H], 4.132
2-oxopropyl: CC(=O)CCC(=O)C(C)=O, [CH2]C(=O)C(=O)CCC(C)=O + [H], 4.134
dimethylamino: CC(=O)C(=O)CN(C)C, [CH2]C(=O)C(=O)CN(C)C + [H], 4.136
nitro: CC(=O)C(=O)C[N+](=O)[O-], [CH2]C(=O)C(=O)C[N+](=O)[O-] + [H], 4.137
oxiranyl: CC(=O)C(=O)CC1CO1, [CH2]C(=O)C(=O)CC1CO1 + [H], 4.137
acetyl: CC(=O)CC(=O)C(C)=O, [CH2]C(=O)C(=O)CC(C)=O + [H], 4.141
carboxy: CC(=O)C(=O)CC(=O)O, [CH2]C(=O)C(=O)CC(=O)O + [H], 4.143
methoxycarbonyl: COC(=O)CC(=O)C(C)=O, [CH2]C(=O)C(=O)CC(=O)OC + [H], 4.143

substituent: molecule, product, bond dissociation enthalpy (eV)
dimethylamino: CN(C)c1ccc2nc(C3CC3)[nH]c2c1, CN(C)c1ccc2c(c1)[N]C(C1CC1)=N2 + [H], 3.772
amino: Nc1ccc2nc(C3CC3)[nH]c2c1, Nc1ccc2c(c1)[N]C(C1CC1)=N2 + [H], 3.836
methoxy: COc1ccc2nc(C3CC3)[nH]c2c1, COc1ccc2c(c1)[N]C(C1CC1)=N2 + [H], 3.940
hydroxy: Oc1ccc2nc(C3CC3)[nH]c2c1, Oc1ccc2c(c1)[N]C(C1CC1)=N2 + [H], 3.961
methylthio: CSc1ccc2nc(C3CC3)[nH]c2c1, CSc1ccc2c(c1)[N]C(C1CC1)=N2 + [H], 4.004
mercapto: Sc1ccc2nc(C3CC3)[nH]c2c1, Sc1ccc2c(c1)[N]C(C1CC1)=N2 + [H], 4.050
vinyl: C=Cc1ccc2nc(C3CC3)[nH]c2c1, C=Cc1ccc2c(c1)[N]C(C1CC1)=N2 + [H], 4.067
cyclopropyl: c1cc2nc(C3CC3)[nH]c2cc1C1CC1, c1cc2c(cc1C1CC1)[N]C(C1CC1)=N2 + [H], 4.074
acetamido: CC(=O)Nc1ccc2nc(C3CC3)[nH]c2c1, CC(=O)Nc1ccc2c(c1)[N]C(C1CC1)=N2 + [H], 4.080
fluoro: Fc1ccc2nc(C3CC3)[nH]c2c1, Fc1ccc2c(c1)[N]C(C1CC1)=N2 + [H], 4.084
methyl: Cc1ccc2nc(C3CC3)[nH]c2c1, Cc1ccc2c(c1)[N]C(C1CC1)=N2 + [H], 4.112
phenyl: c1ccc(-c2ccc3nc(C4CC4)[nH]c3c2)cc1, c1ccc(-c2ccc3c(c2)[N]C(C2CC2)=N3)cc1 + [H], 4.114
ethyl: CCc1ccc2nc(C3CC3)[nH]c2c1, CCc1ccc2c(c1)[N]C(C1CC1)=N2 + [H], 4.122
isopropyl: CC(C)c1ccc2nc(C3CC3)[nH]c2c1, CC(C)c1ccc2c(c1)[N]C(C1CC1)=N2 + [H], 4.123
H: c1ccc2[nH]c(C3CC3)nc2c1, c1ccc2c(c1)[N]C(C1CC1)=N2 + [H], 4.132
aminomethyl: NCc1ccc2nc(C3CC3)[nH]c2c1, NCc1ccc2c(c1)[N]C(C1CC1)=N2 + [H], 4.134
tert-butyl: CC(C)(C)c1ccc2nc(C3CC3)[nH]c2c1, CC(C)(C)c1ccc2c(c1)[N]C(C1CC1)=N2 + [H], 4.138
acetoxy: CC(=O)Oc1ccc2nc(C3CC3)[nH]c2c1, CC(=O)Oc1ccc2c(c1)[N]C(C1CC1)=N2 + [H], 4.146
ethynyl: C#Cc1ccc2nc(C3CC3)[nH]c2c1, C#Cc1ccc2c(c1)[N]C(C1CC1)=N2 + [H], 4.153
chloro: Clc1ccc2nc(C3CC3)[nH]c2c1, Clc1ccc2c(c1)[N]C(C1CC1)=N2 + [H], 4.159
hydroxymethyl: OCc1ccc2nc(C3CC3)[nH]c2c1, OCc1ccc2c(c1)[N]C(C1CC1)=N2 + [H], 4.170
bromo: Brc1ccc2nc(C3CC3)[nH]c2c1, Brc1ccc2c(c1)[N]C(C1CC1)=N2 + [H], 4.172
acetyl: CC(=O)c1ccc2nc(C3CC3)[nH]c2c1, CC(=O)c1ccc2c(c1)[N]C(C1CC1)=N2 + [H], 4.240
carbamoyl: NC(=O)c1ccc2nc(C3CC3)[nH]c2c1, NC(=O)c1ccc2c(c1)[N]C(C1CC1)=N2 + [H], 4.249
methoxycarbonyl: COC(=O)c1ccc2nc(C3CC3)[nH]c2c1, COC(=O)c1ccc2c(c1)[N]C(C1CC1)=N2 + [H], 4.252
formyl: O=Cc1ccc2nc(C3CC3)[nH]c2c1, O=Cc1ccc2c(c1)[N]C(C1CC1)=N2 + [H], 4.260
carboxy: O=C(O)c1ccc2nc(C3CC3)[nH]c2c1, O=C(O)c1ccc2c(c1)[N]C(C1CC1)=N2 + [H], 4.266
trifluoromethyl: FC(F)(F)c1ccc2nc(C3CC3)[nH]c2c1, FC(F)(F)c1ccc2c(c1)[N]C(C1CC1)=N2 + [H], 4.270
cyano: N#Cc1ccc2nc(C3CC3)[nH]c2c1, N#Cc1ccc2c(c1)[N]C(C1CC1)=N2 + [H], 4.294
nitro: O=[N+]([O-])c1ccc2nc(C3CC3)[nH]c2c1, O=[N+]([O-])c1ccc2c(c1)[N]C(C1CC1)=N2 + [H], 4.326
methylsulfonyl: CS(=O)(=O)c1ccc2nc(C3CC3)[nH]c2c1, CS(=O)(=O)c1ccc2c(c1)[N]C(C1CC1)=N2 + [H], 4.336

Proton affinity:

substituent: molecule, product, proton affinity (eV)
chloro: O=C(O)CC(=O)CCl, O=C(O)CC(=[OH+])CCl, 8.533
bromo: O=C(O)CC(=O)CBr, O=C(O)CC(=[OH+])CBr, 8.618
methylsulfonyl: CS(=O)(=O)CC(=O)CC(=O)O, CS(=O)(=O)CC(=[OH+])CC(=O)O, 8.626
formyl: O=CCC(=O)CC(=O)O, O=CCC(=[OH+])CC(=O)O, 8.739
ethynyl: C#CCC(=O)CC(=O)O, C#CCC(=[OH+])CC(=O)O, 8.745
hydroxy: O=C(O)CC(=O)CO, O=C(O)CC(=[OH+])CO, 8.746
carboxy: O=C(O)CC(=O)CC(=O)O, O=C(O)CC(=[OH+])CC(=O)O, 8.747
mercapto: O=C(O)CC(=O)CS, O=C(O)CC(=[OH+])CS, 8.799
4-(trifluoromethyl)phenyl: O=C(O)CC(=O)Cc1ccc(C(F)(F)F)cc1, O=C(O)CC(=[OH+])Cc1ccc(C(F)(F)F)cc1, 8.802
H: CC(=O)CC(=O)O, CC(=[OH+])CC(=O)O, 8.835
methyl: CCC(=O)CC(=O)O, CCC(=[OH+])CC(=O)O, 8.868
acetyl: CC(=O)CC(=O)CC(=O)O, CC(=O)CC(=[OH+])CC(=O)O, 8.869
methoxy: COCC(=O)CC(=O)O, COCC(=[OH+])CC(=O)O, 8.869
propargyl: C#CCCC(=O)CC(=O)O, C#CCCC(=[OH+])CC(=O)O, 8.898
vinyl: C=CCC(=O)CC(=O)O, C=CCC(=[OH+])CC(=O)O, 8.913
2-thienyl: O=C(O)CC(=O)Cc1cccs1, O=C(O)CC(=[OH+])Cc1cccs1, 8.921
ethyl: CCCC(=O)CC(=O)O, CCCC(=[OH+])CC(=O)O, 8.927
isopropyl: CC(C)CC(=O)CC(=O)O, CC(C)CC(=[OH+])CC(=O)O, 8.969
hydroxymethyl: O=C(O)CC(=O)CCO, O=C(O)CC(=[OH+])CCO, 8.975
cyclopropyl: O=C(O)CC(=O)CC1CC1, O=C(O)CC(=[OH+])CC1CC1, 8.982
methylthio: CSCC(=O)CC(=O)O, CSCC(=[OH+])CC(=O)O, 8.986
phenyl: O=C(O)CC(=O)Cc1ccccc1, O=C(O)CC(=[OH+])Cc1ccccc1, 9.008
tert-butyl: CC(C)(C)CC(=O)CC(=O)O, CC(C)(C)CC(=[OH+])CC(=O)O, 9.030
benzyl: O=C(O)CC(=O)CCc1ccccc1, O=C(O)CC(=[OH+])CCc1ccccc1, 9.107
2-hydroxyethyl: O=C(O)CC(=O)CCCO, O=C(O)CC(=[OH+])CCCO, 9.224